Reaction thermochemistry (calculated, isolated molecules, 298.15 K, ±0.03 eV):

reaction: type, reaction enthalpy (eV)
CO + NN1CCN(C(=O)O)CC1 = COC(=O)N1CCN(N)CC1 + O: reverse of the hydrolysis of the C(=O)-O bond, -0.174
COC(=O)N1CCN(N)CC1Cl + Cl = COC(=O)N1CCN(N)CC1 + ClCl: reverse of the chlorination of a saturated carbon, 1.360
COC(=O)N1CCN(N)C(Cl)C1 + Cl = COC(=O)N1CCN(N)CC1 + ClCl: reverse of the chlorination of a saturated carbon, 1.511
CC + COC(=O)N1CCN(NC=O)CC1 = COC(=O)N1CCN(NC(C)=O)CC1 + C: reverse of the exchange of groups with methane, -0.379
CC(=O)NN1CCN(C(=O)O)CC1 + CO = COC(=O)N1CCN(NC(C)=O)CC1 + O: reverse of the hydrolysis of the C(=O)-O bond, -0.200
CC(=O)O + COC(=O)N1CCN(N)CC1 = COC(=O)N1CCN(NC(C)=O)CC1 + O: reverse of the hydrolysis of the C(=O)-N bond, -0.147
COC(=O)N1CCN(NC(=O)CCl)CC1 + Cl = COC(=O)N1CCN(NC(C)=O)CC1 + ClCl: reverse of the chlorination of a saturated carbon, 1.112
COC(=O)N1CCN(NC(C)=O)CC1Cl + Cl = COC(=O)N1CCN(NC(C)=O)CC1 + ClCl: reverse of the chlorination of a saturated carbon, 1.371
CO + O=C(O)N1CCN(O)CC1 = COC(=O)N1CCN(O)CC1 + O: reverse of the hydrolysis of the C(=O)-O bond, -0.176
COC(=O)N1CCN(O)CC1Cl + Cl = COC(=O)N1CCN(O)CC1 + ClCl: reverse of the chlorination of a saturated carbon, 1.361
COC(=O)N1CCN(O)C(Cl)C1 + Cl = COC(=O)N1CCN(O)CC1 + ClCl: reverse of the chlorination of a saturated carbon, 1.449